Conformers (computed, gas phase, atoms numbered as in the SMILES, hydrogens last, machine-learned potential, ±0.1 kcal/mol)

**CC(=O)N[C@@H]1C[C@@H](N)CCC1=O**

conformer: shape, ΔE (kcal/mol)
1: C1-C2-N4-C5 -174°; C2-N4-C5-C6 -77°; C6-C7-N8-H21 -53°, 0.00
2: C1-C2-N4-C5 -174°; C2-N4-C5-C6 -83°; C6-C7-N8-H21 178°, 3.16
3: C1-C2-N4-C5 -172°; C2-N4-C5-C6 -84°; C6-C7-N8-H21 57°, 3.39
4: C1-C2-N4-C5 -173°; C2-N4-C5-C6 -78°; C6-C7-N8-H21 -61°, 4.58
5: C1-C2-N4-C5 6°; C2-N4-C5-C6 -92°; C6-C7-N8-H21 -179°, 5.19

**C#CCO/C=C\CCl**

1: C2-C3-O4-C5 66°; C3-O4-C5-C6 170°; C5-C6-C7-Cl8 -112°, 0.00
2: C2-C3-O4-C5 68°; C3-O4-C5-C6 -170°; C5-C6-C7-Cl8 119°, 0.15
3: C2-C3-O4-C5 66°; C3-O4-C5-C6 -178°; C5-C6-C7-Cl8 115°, 0.15
4: C2-C3-O4-C5 176°; C3-O4-C5-C6 163°; C5-C6-C7-Cl8 -118°, 1.05
5: C2-C3-O4-C5 -178°; C3-O4-C5-C6 178°; C5-C6-C7-Cl8 -114°, 1.12

**CO[C@@H]1[C@@H](S(N)(=O)=O)NC[C@@]2(N(C)c3cncc(Cl)n3)NC[C@@]12Cl**

1: C1-O2-C3-C4 -133°; C3-C4-S5-N6 -67°; C4-S5-N6-H30 -96°; C10-C11-N12-C13 130°; C11-N12-C14-C15 -167°, 0.00
2: C1-O2-C3-C4 -85°; C3-C4-S5-N6 61°; C4-S5-N6-H30 103°; C10-C11-N12-C13 -75°; C11-N12-C14-C15 8°, 3.56
3: C1-O2-C3-C4 -88°; C3-C4-S5-N6 178°; C4-S5-N6-H30 -118°; C10-C11-N12-C13 -70°; C11-N12-C14-C15 -50°, 3.60
4: C1-O2-C3-C4 -122°; C3-C4-S5-N6 -66°; C4-S5-N6-H30 -106°; C10-C11-N12-C13 -71°; C11-N12-C14-C15 -43°, 4.03
5: C1-O2-C3-C4 -169°; C3-C4-S5-N6 58°; C4-S5-N6-H30 -117°; C10-C11-N12-C13 -43°; C11-N12-C14-C15 133°; hydrogen bond N21-H···N20 2.07 Å, 5.53

**CO[C@@H]1[C@@H](S(N)(=O)=O)NC[C@]2(N(C)c3cncc(Cl)n3)NC[C@@]12Cl**

1: C1-O2-C3-C4 -172°; C3-C4-S5-N6 -172°; C4-S5-N6-H30 78°; C10-C11-N12-C13 123°; C11-N12-C14-C15 166°; O2 on C3 equatorial; S5 on C4 equatorial; N12 on C11 axial; N21 on C11 equatorial; C22 on C23 equatorial; Cl24 on C23 axial; hydrogen bond N9-H···O8 2.25 Å, 0.00
2: C1-O2-C3-C4 -171°; C3-C4-S5-N6 -160°; C4-S5-N6-H30 133°; C10-C11-N12-C13 173°; C11-N12-C14-C15 138°; hydrogen bond N9-H···O8 2.13 Å, 1.50
3: C1-O2-C3-C4 179°; C3-C4-S5-N6 -66°; C4-S5-N6-H30 -81°; C10-C11-N12-C13 113°; C11-N12-C14-C15 -5°; O2 on C3 equatorial; S5 on C4 equatorial; N12 on C11 axial; N21 on C11 equatorial; C22 on C23 equatorial; Cl24 on C23 axial; hydrogen bond N6-H···O2 2.11 Å, 1.60
4: C1-O2-C3-C4 -178°; C3-C4-S5-N6 -81°; C4-S5-N6-H30 84°; C10-C11-N12-C13 30°; C11-N12-C14-C15 -132°; O2 on C3 equatorial; S5 on C4 equatorial; N12 on C11 axial; N21 on C11 equatorial; C22 on C23 equatorial; Cl24 on C23 axial, 2.23